**Conformers, calculated (gas phase, atoms numbered as in the SMILES, hydrogens last, ±0.1 kcal/mol)**

**C=Cn1nnnc1C(C)(C)COC(C)(C)[C@@H](CO)Oc1nnc[nH]1**

| conformer | shape | energy above the lowest (kcal/mol) |
| --- | --- | --- |
| 1 | C1-C2-N3-N4 0°; N6-C7-C8-C9 125°; C7-C8-C11-O12 52°; C8-C11-O12-C13 -156°; C11-O12-C13-C14 -71°; hydrogen bond O18-H···N21 1.92 Å; hydrogen bond N24-H···N5 2.05 Å | 0.00 |
| 2 | C1-C2-N3-N4 -44°; N6-C7-C8-C9 33°; C7-C8-C11-O12 -58°; C8-C11-O12-C13 145°; C11-O12-C13-C14 -50°; hydrogen bond O18-H···O12 1.89 Å; hydrogen bond N24-H···N4 2.14 Å | 0.10 |
| 3 | C1-C2-N3-N4 49°; N6-C7-C8-C9 60°; C7-C8-C11-O12 -55°; C8-C11-O12-C13 156°; C11-O12-C13-C14 89°; hydrogen bond O18-H···O12 1.89 Å; hydrogen bond N24-H···N5 2.06 Å | 1.99 |
| 4 | C1-C2-N3-N4 -5°; N6-C7-C8-C9 111°; C7-C8-C11-O12 44°; C8-C11-O12-C13 167°; C11-O12-C13-C14 172°; hydrogen bond O18-H···N21 2.01 Å | 2.35 |
| 5 | C1-C2-N3-N4 -13°; N6-C7-C8-C9 125°; C7-C8-C11-O12 180°; C8-C11-O12-C13 -179°; C11-O12-C13-C14 48° | 4.87 |

**C=Cn1nnnc1N(CN)c1ccccc1**

| conformer | shape | energy above the lowest (kcal/mol) |
| --- | --- | --- |
| 1 | C1-C2-N3-N4 7°; N6-C7-N8-C9 8°; C7-N8-C9-N10 63°; N8-C9-N10-H22 55°; C7-N8-C11-C12 -150° | 0.00 |
| 2 | C1-C2-N3-N4 -5°; N6-C7-N8-C9 -9°; C7-N8-C9-N10 73°; N8-C9-N10-H22 -84°; C7-N8-C11-C12 149° | 0.58 |
| 3 | C1-C2-N3-N4 -161°; N6-C7-N8-C9 11°; C7-N8-C9-N10 63°; N8-C9-N10-H22 54°; C7-N8-C11-C12 -155° | 0.90 |
| 4 | C1-C2-N3-N4 -6°; N6-C7-N8-C9 -7°; C7-N8-C9-N10 -162°; N8-C9-N10-H22 -64°; C7-N8-C11-C12 138° | 2.19 |

**CC#C/C(=C/c1nncc(Br)n1)B(O)O**

| conformer | shape | energy above the lowest (kcal/mol) |
| --- | --- | --- |
| 1 | C4-C5-C6-N7 0°; C3-C4-B13-O14 0°; C4-B13-O14-H21 -180°; C4-B13-O15-H22 0°; hydrogen bond O15-H···N7 1.73 Å | 0.00 |
| 2 | C4-C5-C6-N7 8°; C3-C4-B13-O14 -91°; C4-B13-O14-H21 177°; C4-B13-O15-H22 11° | 2.30 |
| 3 | C4-C5-C6-N7 180°; C3-C4-B13-O14 85°; C4-B13-O14-H21 7°; C4-B13-O15-H22 -8° | 3.40 |
| 4 | C4-C5-C6-N7 0°; C3-C4-B13-O14 84°; C4-B13-O14-H21 9°; C4-B13-O15-H22 -10° | 4.14 |
| 5 | C4-C5-C6-N7 -180°; C3-C4-B13-O14 85°; C4-B13-O14-H21 -178°; C4-B13-O15-H22 177° | 4.77 |

**CC#C/C(=C\c1nncc(Br)n1)B(O)O**

| conformer | shape | energy above the lowest (kcal/mol) |
| --- | --- | --- |
| 1 | C4-C5-C6-N7 -179°; C3-C4-B13-O14 -180°; C4-B13-O14-H21 -180°; C4-B13-O15-H22 0° | 0.00 |
| 2 | C4-C5-C6-N7 4°; C3-C4-B13-O14 0°; C4-B13-O14-H21 0°; C4-B13-O15-H22 180° | 0.77 |
| 3 | C4-C5-C6-N7 179°; C3-C4-B13-O14 -180°; C4-B13-O14-H21 -180°; C4-B13-O15-H22 180° | 6.02 |